Computed electron affinities of radicals (isolated molecules, 298.15 K, ±0.02 eV)

| radical | anion | electron affinity (eV) |
| --- | --- | --- |
| [N-]=[N+]=CC(=O)[CH]N | [N-]=[N+]=CC(=O)[CH-]N | 1.285 |
| [N-]=[N+]=CC(=O)C[NH] | [N-]=[N+]=CC(=O)C[NH-] | 1.913 |
| CC(=O)[CH]C1C=CC2=CC=CC21 | CC(=O)[CH-]C1C=CC2=CC=CC21 | 2.010 |
| [CH2]C(=O)CC1C=CC2=CC=CC21 | [CH2-]C(=O)CC1C=CC2=CC=CC21 | 2.032 |
| [CH2]S(=O)(=O)C=CC1CC1 | [CH2-]S(=O)(=O)C=CC1CC1 | 2.219 |
| O=C(Oc1cncnc1C=Nc1ccccc1)[C]1CCCCC1 | O=C(Oc1cncnc1C=Nc1ccccc1)[C-]1CCCCC1 | 2.274 |
| CP(C)C(=O)[CH]c1cccs1 | CP(C)C(=O)[CH-]c1cccs1 | 2.341 |
| [S]c1cccc(-c2ccccc2)c1 | [S-]c1cccc(-c2ccccc2)c1 | 2.475 |
| CS(=O)(=O)[CH]C(O)O | CS(=O)(=O)[CH-]C(O)O | 2.527 |
| CCCOC(=O)[CH]C(F)F | CCCOC(=O)[CH-]C(F)F | 2.554 |
| [CH2]S(=O)(=O)CC(O)O | [CH2-]S(=O)(=O)CC(O)O | 2.783 |
| O=Cc1cccc(NC(=O)[CH]C(F)(F)F)c1 | O=Cc1cccc(NC(=O)[CH-]C(F)(F)F)c1 | 3.032 |
| CS(=O)(=O)CC([O])O | CS(=O)(=O)CC([O-])O | 3.271 |
| O=Cc1cccc([N]C(=O)CC(F)(F)F)c1 | O=Cc1cccc([N-]C(=O)CC(F)(F)F)c1 | 3.531 |
| [C]#C[SiH2]Cc1ccc(F)cc1 | [C-]#C[SiH2]Cc1ccc(F)cc1 | 3.589 |